Isomers of C6H9NO5S (calculated, gas phase, 298.15 K, ±0.02 eV)

{"isomer": "CC(=O)OCC(=O)O/N=C\\[S@@](C)=O", "delta_h_relative_to_the_lowest_isomer_listed_ev": 2.268}
{"isomer": "CC(=O)O[C@@H]1C(=O)N[C@H]1S(C)(=O)=O", "delta_h_relative_to_the_lowest_isomer_listed_ev": 0.378}
{"isomer": "CS(=O)(=O)CC(=O)C(=O)CC(N)=O", "delta_h_relative_to_the_lowest_isomer_listed_ev": 0.000}